**Computed heats of reaction (gas phase, 298.15 K, machine-learned potential, ±3 kJ/mol)**

reaction: type, ΔH (kJ/mol), Gibbs energy of reaction (kJ/mol)
CC(=CO)CC(=O)O + O -> CC(O)(CO)CC(=O)O: addition of water to the C=C bond, -47.7, 1.6
CC(=CO)N(C)C + Br -> CC(C(O)Br)N(C)C: addition of hydrogen bromide to the C=C bond, -58.6, -10.6
CC(=CO)c1ccncc1 + Br -> CC(c1ccncc1)C(O)Br: addition of hydrogen bromide to the C=C bond, -58.5, -11.6
CC(=COC(F)(F)F)OC(F)(F)F + Br -> CC(Br)(COC(F)(F)F)OC(F)(F)F: addition of hydrogen bromide to the C=C bond, -66.9, -16.9